Relaxed molecules, computed positions (pm). Atoms in no particular order

atom x y z
C1 -42.4 -77.6 6.4
N2 128.2 -11.2 -158.4
H3 224.5 159.5 -92.2
H4 197.9 181.4 -336.2
H5 -320.9 -2.8 185.6
H6 -240.3 -16.6 -48.2
H7 65.9 -121.8 325.1
C8 -177.4 -52.0 411.9
N9 -113.9 153.9 -381.2
C10 129.6 132.3 -138.2
F11 -112.4 45.3 477.1
H12 48.7 158.1 -70.1
F13 -153.4 -165.5 478.7
C14 -0.8 -99.0 243.1
C15 43.8 -106.6 112.3
O16 345.2 -10.3 -225.5
C17 -219.1 -32.1 164.8
F18 -308.0 -26.3 422.5
C19 -132.6 -61.7 269.1
H20 146.3 -134.9 92.0
C21 6.1 -86.7 -136.3
C22 242.3 -70.4 -201.5
H23 123.0 316.6 -251.1
C24 -11.4 180.6 -334.9
C25 -173.3 -40.0 33.6
H26 27.6 -190.5 -162.0
H27 232.6 -179.4 -212.9
H28 -72.2 -52.0 -203.9
C29 116.4 209.4 -269.7

Bonds of each atom but hydrogen, with their lengths:
C1: C15 139.6, C21 151.0, C25 138.9
N2: C10 144.9, C21 145.2, C22 135.6
C8: F11 134.0, F13 133.9, F18 133.5, C19 150.0
N9: C24 115.6
C10: N2 144.9, H3 108.9, H12 108.8, C29 153.0
F11: C8 134.0
F13: C8 133.9
C14: H7 108.1, C15 138.4, C19 139.4
C15: C1 139.6, C14 138.4, H20 108.3
O16: C22 121.6
C17: H5 108.0, C19 138.7, C25 139.2
F18: C8 133.5
C19: C8 150.0, C14 139.4, C17 138.7
C21: C1 151.0, N2 145.2, H26 109.1, H28 109.1
C22: N2 135.6, O16 121.6, H27 110.0
C24: N9 115.6, C29 146.3
C25: C1 138.9, H6 108.3, C17 139.2
C29: H4 108.9, C10 153.0, H23 109.0, C24 146.3

Double bond: O16=C22
Triple bond: N9#C24
Aromatic bonds: C1:C15, C1:C25, C14:C15, C14:C19, C17:C19, C17:C25

SMILES: N#CCCN(C=O)Cc1ccc(C(F)(F)F)cc1

Atoms in the order of the SMILES: N9, C24, C29, C10, N2, C22, O16, C21, C1, C15, C14, C19, C8, F13, F11, F18, C17, C25


atom x y z
C1 51.5 256.9 -27.6
C2 -360.1 -289.8 209.3
C3 -109.7 -309.8 120.0
H4 174.2 -43.7 205.6
H5 275.3 -110.4 76.4
C6 72.2 106.4 -212.4
H7 -56.8 -389.4 172.3
H8 -33.0 -152.2 246.2
C9 174.0 -79.6 101.9
H10 26.0 354.2 12.2
H11 63.0 86.0 -318.4
C12 94.6 156.3 58.7
C13 -35.5 -178.8 139.9
O14 95.7 -197.1 91.1
H15 102.1 176.2 164.9
H16 139.7 -91.7 -165.6
H17 -51.6 423.9 -204.1
C18 127.7 30.5 10.2
H19 -109.4 -334.8 13.9
C20 39.8 233.5 -164.2
C21 115.8 6.4 -126.9
H22 -76.6 303.6 -330.8
H23 79.6 382.2 -313.8
C24 -247.2 -300.8 168.4
H25 -459.6 -281.3 245.0
H26 -86.4 -98.2 86.0
C27 -5.0 341.8 -258.2

Bonds of each atom but hydrogen, with their lengths:
C1: H10 108.2, C12 139.4, C20 139.1
C2: C24 120.6, H25 106.1
C3: H7 108.9, C13 151.9, H19 109.0, C24 146.0
C6: H11 108.3, C20 139.7, C21 138.6
C9: H4 109.7, H5 108.9, O14 141.6, C18 150.6
C12: C1 139.4, H15 108.3, C18 138.8
C13: C3 151.9, H8 109.6, O14 141.2, H26 109.5
O14: C9 141.6, C13 141.2
C18: C9 150.6, C12 138.8, C21 139.7
C20: C1 139.1, C6 139.7, C27 150.2
C21: C6 138.6, H16 108.1, C18 139.7
C24: C2 120.6, C3 146.0
C27: H17 108.8, C20 150.2, H22 108.9, H23 109.0

Triple bond: C2#C24
Aromatic bonds: C1:C12, C1:C20, C6:C20, C6:C21, C12:C18, C18:C21

SMILES: C#CCCOCc1ccc(C)cc1

Atoms in the order of the SMILES: C2, C24, C3, C13, O14, C9, C18, C21, C6, C20, C27, C1, C12


atom x y z
H1 -56.9 318.7 210.9
H2 -436.0 -74.1 27.1
C3 71.8 95.1 -21.2
H4 328.9 57.0 -210.2
C5 -206.4 38.3 78.6
C6 237.4 -237.1 -102.9
O7 -231.8 68.2 -35.7
H8 187.7 -210.7 -10.5
H9 106.3 131.6 189.1
H10 264.3 34.2 34.2
H11 -115.3 287.1 39.9
H12 -0.8 105.0 -101.1
H13 163.0 29.4 -257.0
C14 -356.4 -139.3 62.0
H15 261.0 -341.2 -119.1
H16 -395.8 -216.6 126.9
C17 238.4 2.0 -182.7
C18 267.6 -145.1 -194.3
C19 192.9 45.4 -46.9
H20 -116.3 81.3 270.8
C21 29.7 138.7 113.1
C22 -110.6 108.3 166.6
C23 -70.5 248.4 130.3
H24 -306.0 -183.1 -23.8
O25 -263.1 -65.6 141.9
H26 316.6 -176.1 -286.0

Bonds of each atom but hydrogen, with their lengths:
C3: H12 108.4, C19 133.4, C21 147.3
C5: O7 120.8, C22 147.7, O25 134.2
C6: H8 108.2, H15 108.0, C18 133.2
O7: C5 120.8
C14: H2 108.7, H16 108.3, H24 108.7, O25 143.3
C17: H4 109.4, H13 109.3, C18 150.4, C19 149.7
C18: C6 133.2, C17 150.4, H26 108.5
C19: C3 133.4, H10 108.6, C17 149.7
C21: C3 147.3, H9 108.1, C22 153.2, C23 149.6
C22: C5 147.7, H20 107.8, C21 153.2, C23 150.2
C23: H1 107.8, H11 108.1, C21 149.6, C22 150.2
O25: C5 134.2, C14 143.3

Double bonds: C3=C19, C5=O7, C6=C18

SMILES: C=CC/C=C/[C@H]1C[C@H]1C(=O)OC

Atoms in the order of the SMILES: C6, C18, C17, C19, C3, C21, C23, C22, C5, O7, O25, C14


atom x y z
C1 -210.5 -62.3 14.8
C2 80.2 52.3 -289.5
O3 9.4 27.7 71.5
H4 247.2 320.1 -168.3
H5 -28.8 -170.1 23.8
O6 -252.1 64.4 27.7
C7 -73.7 -85.8 76.6
C8 27.3 2.0 -170.5
C9 186.0 231.1 -169.5
H10 199.5 204.1 -382.6
C11 -91.2 -121.0 223.6
C12 55.1 67.8 -51.2
H13 -159.7 -205.5 231.5
C14 159.2 166.2 -289.9
C15 134.2 182.5 -50.6
O16 -276.2 -149.6 -35.6
H17 25.7 -172.2 397.0
H18 112.6 -74.2 277.3
H19 -33.9 -86.9 -173.7
H20 -339.8 68.3 -12.7
H21 58.6 0.9 -382.1
C22 40.2 -153.8 291.1
H23 -135.8 -35.4 274.7
H24 153.6 231.6 43.7
Cl25 113.0 -302.1 222.9

Bonds of each atom but hydrogen, with their lengths:
C1: O6 134.0, C7 151.9, O16 120.3
C2: C8 139.6, C14 138.6, H21 108.1
O3: C7 140.8, C12 136.9
O6: C1 134.0, H20 96.6
C7: C1 151.9, O3 140.8, H5 109.1, C11 152.2
C8: C2 139.6, C12 139.1, H19 108.0
C9: H4 108.0, C14 139.4, C15 138.5
C11: C7 152.2, H13 109.1, C22 151.3, H23 109.2
C12: O3 136.9, C8 139.1, C15 139.3
C14: C2 138.6, C9 139.4, H10 108.0
C15: C9 138.5, C12 139.3, H24 108.1
O16: C1 120.3
C22: C11 151.3, H17 108.5, H18 108.5, Cl25 178.7
Cl25: C22 178.7

Double bond: C1=O16
Aromatic bonds: C2:C8, C2:C14, C8:C12, C9:C14, C9:C15, C12:C15

SMILES: O=C(O)[C@H](CCCl)Oc1ccccc1

Atoms in the order of the SMILES: O16, C1, O6, C7, C11, C22, Cl25, O3, C12, C15, C9, C14, C2, C8


atom x y z
H1 -30.9 -29.0 215.2
H2 366.9 19.8 -205.0
H3 -366.9 2.0 57.2
H4 -304.3 -21.7 221.2
H5 157.4 48.8 -385.7
C6 -166.6 98.4 99.9
H7 35.4 148.7 -208.2
C8 -276.6 -8.6 116.8
C9 274.2 14.0 -149.0
Si10 114.3 29.7 -244.9
C11 168.3 -13.4 71.5
H12 382.3 -11.8 31.2
N13 51.0 -5.5 22.4
H14 -172.7 -211.4 119.8
H15 -160.9 179.7 171.8
C16 -61.7 -14.3 111.0
H17 -165.7 138.7 -1.3
C18 285.2 -3.9 -16.2
H19 -173.7 -126.3 -36.5
C20 -172.9 -113.9 71.7
H21 184.8 -27.1 178.8
H22 32.5 -92.9 -242.2

Bonds of each atom but hydrogen, with their lengths:
C6: C8 154.4, H15 108.7, C16 154.4, H17 108.9
C8: H3 108.7, H4 108.8, C6 154.4, C20 154.5
C9: H2 108.5, Si10 187.1, C18 134.5
Si10: H5 148.5, H7 147.4, C9 187.1, H22 147.4
C11: N13 127.4, C18 146.4, H21 109.4
N13: C11 127.4, C16 143.6
C16: H1 109.6, C6 154.4, N13 143.6, C20 154.4
C18: C9 134.5, C11 146.4, H12 108.3
C20: C8 154.5, H14 108.7, C16 154.4, H19 108.9

Double bonds: C9=C18, C11=N13

SMILES: [SiH3]/C=C\C=N\C1CCC1

Atoms in the order of the SMILES: Si10, C9, C18, C11, N13, C16, C20, C8, C6


atom x y z
H1 71.1 -69.5 -259.7
C2 -225.2 -149.5 154.1
H3 282.3 24.9 33.5
C4 219.1 -34.6 -32.6
H5 68.7 230.2 -194.7
C6 -50.4 29.9 142.4
H7 -71.8 23.0 -211.8
C8 -76.1 -118.9 148.8
H9 74.0 193.0 77.0
N10 -121.2 108.1 38.0
H11 -48.8 76.9 240.1
H12 -271.9 -91.4 234.6
H13 219.6 227.8 -102.6
H14 -241.3 -255.0 176.1
H15 -29.9 -124.5 -126.5
C16 151.5 167.0 -162.4
H17 280.1 -67.5 -116.7
C18 25.7 103.6 38.5
C19 99.9 47.2 -82.1
H20 -33.3 -171.4 63.8
H21 -27.3 -157.7 238.5
H22 205.1 133.3 -251.1
O23 -288.1 -123.8 30.1
H24 186.5 -122.9 22.5
H25 -255.0 -37.8 0.7
C26 11.6 -36.3 -174.5
H27 -154.9 195.5 76.2

Bonds of each atom but hydrogen, with their lengths:
C2: C8 152.3, H12 109.7, H14 109.0, O23 141.4
C4: H3 109.1, H17 109.0, C19 152.8, H24 109.1
C6: C8 151.1, N10 148.4, H11 108.4, C18 148.4
C8: C2 152.3, C6 151.1, H20 108.7, H21 109.2
N10: C6 148.4, C18 147.0, H27 101.2
C16: H5 109.1, H13 109.1, C19 153.2, H22 109.0
C18: C6 148.4, H9 108.7, N10 147.0, C19 152.4
C19: C4 152.8, C16 153.2, C18 152.4, C26 152.7
O23: C2 141.4, H25 96.7
C26: H1 109.1, H7 108.9, H15 108.7, C19 152.7

SMILES: CC(C)(C)[C@H]1N[C@H]1CCO

Atoms in the order of the SMILES: C16, C19, C26, C4, C18, N10, C6, C8, C2, O23


atom x y z
H1 -3.3 -252.1 281.2
O2 -57.8 -17.9 202.5
C3 -26.4 163.8 34.9
C4 -82.7 112.4 165.3
O5 -151.3 179.0 236.2
O6 -102.0 -31.9 -85.3
F7 82.6 -72.6 -289.4
H8 -81.3 254.8 11.1
F9 -88.7 39.5 -355.1
H10 78.5 189.6 47.7
C11 33.0 48.7 -304.4
O12 33.7 119.3 -186.3
C13 -38.8 68.9 -80.7
C14 50.4 -89.0 155.9
H15 120.5 -288.6 157.3
C16 29.0 -234.7 178.8
F17 109.1 116.0 -388.4
H18 -50.7 -268.0 112.4
O19 146.3 -37.4 106.3

Bonds of each atom but hydrogen, with their lengths:
O2: C4 137.8, C14 137.6
C3: C4 151.0, H8 108.9, H10 108.8, C13 150.1
C4: O2 137.8, C3 151.0, O5 119.0
O5: C4 119.0
O6: C13 119.1
F7: C11 131.9
F9: C11 132.2
C11: F7 131.9, F9 132.2, O12 137.6, F17 131.8
O12: C11 137.6, C13 137.7
C13: C3 150.1, O6 119.1, O12 137.7
C14: O2 137.6, C16 149.0, O19 119.7
C16: H1 108.8, C14 149.0, H15 108.3, H18 108.9
F17: C11 131.8
O19: C14 119.7

Double bonds: C4=O5, O6=C13, C14=O19

SMILES: CC(=O)OC(=O)CC(=O)OC(F)(F)F

Atoms in the order of the SMILES: C16, C14, O19, O2, C4, O5, C3, C13, O6, O12, C11, F9, F7, F17


atom x y z
H1 60.6 -166.4 -139.6
N2 -284.0 -4.9 -95.1
N3 236.5 170.5 128.9
H4 -240.3 -118.6 72.5
H5 -241.1 22.5 -182.6
H6 223.2 180.3 228.3
C7 -53.8 -46.7 -3.5
H8 -296.4 80.4 -42.1
H9 276.6 -36.4 -61.6
C10 177.2 -17.1 -24.2
S11 -18.8 81.7 107.8
C12 -194.0 -95.5 -23.5
C13 60.1 -87.2 -66.2
H14 333.0 148.7 109.5
H15 -188.7 -189.0 -79.2
C16 150.0 77.3 70.5

Bonds of each atom but hydrogen, with their lengths:
N2: H5 101.2, H8 101.2, C12 146.4
N3: H6 100.8, H14 100.8, C16 139.9
C7: S11 173.5, C12 149.8, C13 136.2
C10: H9 107.9, C13 142.8, C16 136.5
S11: C7 173.5, C16 172.9
C12: N2 146.4, H4 109.1, C7 149.8, H15 109.0
C13: H1 108.0, C7 136.2, C10 142.8
C16: N3 139.9, C10 136.5, S11 172.9

Aromatic bonds: C7:S11, C7:C13, C10:C13, C10:C16, S11:C16

SMILES: NCc1ccc(N)s1

Atoms in the order of the SMILES: N2, C12, C7, C13, C10, C16, N3, S11